## Geometry, computed (gas phase, Å, at the energy minimum)

21
C9H9ClO2
C -0.7709 1.3153 1.9126
H -3.7866 0.1426 1.3023
C -0.6134 0.2173 1.1322
C 1.5822 -0.0023 -3.1381
H 0.0179 1.9432 2.2873
H 2.3872 0.5536 -1.1709
C -2.1815 1.4654 2.1152
C 0.5753 -0.4885 0.5727
H 0.5566 -1.9283 2.2644
O -1.8269 -0.3319 0.8403
C -2.7663 0.4452 1.4451
C 0.5930 -0.5103 -0.9261
C 0.6321 -1.8933 1.1629
Cl 1.5455 1.6589 -3.8223
H 0.7204 -0.5291 -3.5352
H -2.6858 2.2292 2.6792
H 1.4570 0.0392 0.9489
H -0.2334 -1.0170 -1.4102
H 2.4937 -0.4555 -3.5170
C 1.5606 0.0435 -1.6531
O 0.7433 -2.8972 0.5095
SMILES: O=C[C@@H](/C=C/CCl)c1ccco1

21
C9H9ClO2
H 1.3125 -2.7263 -3.3580
H -0.8067 -1.0928 1.3615
C -0.4476 -2.5304 -2.1042
C -0.3839 -0.0989 1.2968
O -0.8437 -1.6315 -1.1593
H 0.4249 2.4580 1.4995
C 0.1495 -0.7008 -1.0604
H 2.0593 -0.4274 -2.0529
H 0.8186 1.0340 -0.0852
H -0.2286 2.6148 3.1325
C -0.0730 0.4085 -0.0945
O -1.1724 2.4914 -0.5774
H -2.1479 0.7490 -0.8420
H -1.1295 -3.3368 -2.2979
C 0.3598 1.9845 2.4727
C 1.1538 -0.9929 -1.9233
Cl 2.0205 1.9626 3.1625
C -0.1847 0.6005 2.4167
H -0.4140 0.1389 3.3686
C -1.2304 1.2878 -0.5519
C 0.7635 -2.1922 -2.6038
SMILES: O=C[C@@H](/C=C\CCl)c1ccco1